Computed conformers (gas phase, atoms numbered as in the SMILES, hydrogens last, ±0.1 kcal/mol):

**C[C@H](S)[P@](CC=O)c1ccc(S(N)(=O)=O)cc1/C=N\O**

conformer: shape | energy above the lowest (kcal/mol)
1: C1-C2-S3-H25 155°; C1-C2-P4-C5 169°; C2-P4-C5-C6 71°; P4-C5-C6-O7 -95°; C2-P4-C8-C9 83° | 0.00
2: C1-C2-S3-H25 63°; C1-C2-P4-C5 -61°; C2-P4-C5-C6 -53°; P4-C5-C6-O7 94°; C2-P4-C8-C9 0° | 0.65
3: C1-C2-S3-H25 -50°; C1-C2-P4-C5 46°; C2-P4-C5-C6 78°; P4-C5-C6-O7 -116°; C2-P4-C8-C9 104° | 1.31
4: C1-C2-S3-H25 -65°; C1-C2-P4-C5 -143°; C2-P4-C5-C6 -37°; P4-C5-C6-O7 98°; C2-P4-C8-C9 110° | 2.94
5: C1-C2-S3-H25 -56°; C1-C2-P4-C5 -67°; C2-P4-C5-C6 100°; P4-C5-C6-O7 -111°; C2-P4-C8-C9 -120° | 3.13

**C[C@H](S)[P@@](CC=O)c1ccc(S(N)(=O)=O)cc1/C=N/O**

1: C1-C2-S3-H25 157°; C1-C2-P4-C5 179°; C2-P4-C5-C6 51°; P4-C5-C6-O7 -91°; C2-P4-C8-C9 -2° | 0.00
2: C1-C2-S3-H25 -56°; C1-C2-P4-C5 -170°; C2-P4-C5-C6 60°; P4-C5-C6-O7 -83°; C2-P4-C8-C9 -16° | 0.44
3: C1-C2-S3-H25 -61°; C1-C2-P4-C5 -168°; C2-P4-C5-C6 170°; P4-C5-C6-O7 -119°; C2-P4-C8-C9 -84° | 1.06
4: C1-C2-S3-H25 73°; C1-C2-P4-C5 -166°; C2-P4-C5-C6 170°; P4-C5-C6-O7 -119°; C2-P4-C8-C9 -84° | 2.82

**C#C[C@H]1CN[C@]2(OC(=O)c3ccccc3)[C@@H](CCC[C@H]2C(=O)S)C1**

1: N5-C6-O7-C8 51°; C6-O7-C8-O9 0°; O7-C8-C10-C11 177°; C19-C20-C21-O22 59°; C20-C21-S23-H43 178°; hydrogen bond N5-H···O9 2.13 Å | 0.00
2: N5-C6-O7-C8 52°; C6-O7-C8-O9 4°; O7-C8-C10-C11 -180°; C19-C20-C21-O22 -29°; C20-C21-S23-H43 175°; hydrogen bond N5-H···O9 2.15 Å | 3.23
3: N5-C6-O7-C8 50°; C6-O7-C8-O9 4°; O7-C8-C10-C11 179°; C19-C20-C21-O22 59°; C20-C21-S23-H43 178°; hydrogen bond N5-H···O9 2.24 Å | 4.69
4: N5-C6-O7-C8 41°; C6-O7-C8-O9 1°; O7-C8-C10-C11 -178°; C19-C20-C21-O22 36°; C20-C21-S23-H43 -174° | 5.48

**C#C[C@H]1CN[C@]2(OC(=O)c3ccccc3)[C@@H](CCC[C@@H]2C(=O)S)C1**

1: N5-C6-O7-C8 -179°; C6-O7-C8-O9 0°; O7-C8-C10-C11 -179°; C19-C20-C21-O22 -63°; C20-C21-S23-H43 -178°; hydrogen bond N5-H···O22 2.16 Å | 0.00
2: N5-C6-O7-C8 52°; C6-O7-C8-O9 6°; O7-C8-C10-C11 180°; C19-C20-C21-O22 -35°; C20-C21-S23-H43 -179°; hydrogen bond N5-H···O9 2.27 Å | 2.86
3: N5-C6-O7-C8 50°; C6-O7-C8-O9 6°; O7-C8-C10-C11 -2°; C19-C20-C21-O22 160°; C20-C21-S23-H43 177°; hydrogen bond N5-H···O22 2.19 Å | 5.49
4: N5-C6-O7-C8 179°; C6-O7-C8-O9 -2°; O7-C8-C10-C11 -179°; C19-C20-C21-O22 -34°; C20-C21-S23-H43 177° | 5.64
5: N5-C6-O7-C8 52°; C6-O7-C8-O9 0°; O7-C8-C10-C11 -178°; C19-C20-C21-O22 113°; C20-C21-S23-H43 174°; hydrogen bond N5-H···O9 2.16 Å | 6.46

**NNCO[C@]1(Cl)N[C@]1(Br)C(N)=O**

1: H13-N1-N2-C3 -137°; N1-N2-C3-O4 -69°; N2-C3-O4-C5 -70°; C3-O4-C5-Cl6 -55°; N7-C8-C10-N11 10°; hydrogen bond N1-H···O12 2.08 Å | 0.00
2: H13-N1-N2-C3 -86°; N1-N2-C3-O4 -59°; N2-C3-O4-C5 154°; C3-O4-C5-Cl6 73°; N7-C8-C10-N11 179°; hydrogen bond N1-H···O12 2.25 Å; hydrogen bond N7-H···O12 2.18 Å | 0.03
3: H13-N1-N2-C3 31°; N1-N2-C3-O4 -53°; N2-C3-O4-C5 -100°; C3-O4-C5-Cl6 -69°; N7-C8-C10-N11 8°; hydrogen bond N2-H···O12 2.18 Å | 0.99
4: H13-N1-N2-C3 84°; N1-N2-C3-O4 -67°; N2-C3-O4-C5 -156°; C3-O4-C5-Cl6 -70°; N7-C8-C10-N11 175°; hydrogen bond N7-H···O12 2.24 Å | 1.53
5: H13-N1-N2-C3 86°; N1-N2-C3-O4 59°; N2-C3-O4-C5 -159°; C3-O4-C5-Cl6 81°; N7-C8-C10-N11 179°; hydrogen bond N7-H···O12 2.16 Å | 1.59

**NNCO[C@]1(Cl)N[C@@]1(Br)C(N)=O**

1: H13-N1-N2-C3 -32°; N1-N2-C3-O4 59°; N2-C3-O4-C5 -168°; C3-O4-C5-Cl6 81°; N7-C8-C10-N11 179°; hydrogen bond N7-H···O12 2.18 Å | 0.00
2: H13-N1-N2-C3 -83°; N1-N2-C3-O4 66°; N2-C3-O4-C5 177°; C3-O4-C5-Cl6 78°; N7-C8-C10-N11 178°; hydrogen bond N7-H···O12 2.19 Å | 0.51
3: H13-N1-N2-C3 161°; N1-N2-C3-O4 65°; N2-C3-O4-C5 -171°; C3-O4-C5-Cl6 -64°; N7-C8-C10-N11 -180°; hydrogen bond N7-H···O12 2.20 Å | 0.94
4: H13-N1-N2-C3 -31°; N1-N2-C3-O4 60°; N2-C3-O4-C5 -169°; C3-O4-C5-Cl6 -64°; N7-C8-C10-N11 -11° | 1.03
5: H13-N1-N2-C3 83°; N1-N2-C3-O4 -66°; N2-C3-O4-C5 -162°; C3-O4-C5-Cl6 -65°; N7-C8-C10-N11 180°; hydrogen bond N7-H···O12 2.20 Å | 1.07